A molecule relaxed and distorted: calculated positions (Å); atoms in the order of the SMILES, hydrogens last

OCC[C@H](O)/C=C\[C@@H]1CO1

0.281 eV higher:
Positions:
O1 -1.344 -0.534 -1.649
C2 -1.078 -1.568 -0.649
C3 0.405 -1.923 -0.733
C4 1.348 -0.784 -0.463
O5 2.658 -1.248 -0.613
C6 1.156 -0.215 0.945
C7 0.395 0.804 1.275
C8 -0.345 1.652 0.335
C9 -1.233 2.762 0.787
O10 -1.780 1.529 0.445
H11 -1.896 0.127 -1.206
H12 -1.668 -2.459 -0.863
H13 -1.291 -1.243 0.331
H14 0.611 -2.285 -1.725
H15 0.604 -2.724 -0.043
H16 1.111 0.041 -1.180
H17 3.229 -0.500 -0.523
H18 1.613 -0.851 1.712
H19 0.246 1.067 2.333
H20 0.025 1.705 -0.657
H21 -1.229 3.004 1.903
H22 -1.410 3.584 0.121

Relaxed:
Positions:
O1 -1.364 -0.549 -1.612
C2 -1.067 -1.565 -0.658
C3 0.402 -1.925 -0.737
C4 1.324 -0.747 -0.448
O5 2.654 -1.231 -0.620
C6 1.132 -0.228 0.946
C7 0.388 0.823 1.304
C8 -0.368 1.663 0.354
C9 -1.210 2.768 0.809
O10 -1.811 1.526 0.432
H11 -1.924 0.103 -1.184
H12 -1.670 -2.451 -0.866
H13 -1.317 -1.219 0.348
H14 0.638 -2.290 -1.738
H15 0.619 -2.729 -0.031
H16 1.113 0.030 -1.183
H17 3.256 -0.490 -0.527
H18 1.618 -0.817 1.716
H19 0.268 1.057 2.355
H20 -0.014 1.692 -0.668
H21 -1.259 2.987 1.868
H22 -1.412 3.595 0.141